**Calculated conformers (isolated molecules, atoms numbered as in the SMILES, hydrogens last, machine-learned potential, ±0.4 kJ/mol)**

**CC(=O)OC1=CCC[C@H]1S**

conformer: shape | energy above the lowest (kJ/mol)
1: C1-C2-O4-C5 173°; C2-O4-C5-C6 135°; C8-C9-S10-H20 63° | 0.0
2: C1-C2-O4-C5 174°; C2-O4-C5-C6 132°; C8-C9-S10-H20 -79° | 2.7
3: C1-C2-O4-C5 -173°; C2-O4-C5-C6 -94°; C8-C9-S10-H20 64° | 3.1
4: C1-C2-O4-C5 -177°; C2-O4-C5-C6 0°; C8-C9-S10-H20 -74° | 5.2
5: C1-C2-O4-C5 180°; C2-O4-C5-C6 -17°; C8-C9-S10-H20 57° | 5.4

**CCOc1c(N)cccc1C(F)(F)F**

1: C1-C2-O3-C4 175°; C2-O3-C4-C5 -81°; C4-C5-N6-H20 -157°; C9-C10-C11-F12 -117° | 0.0
2: C1-C2-O3-C4 175°; C2-O3-C4-C5 -85°; C4-C5-N6-H20 13°; C9-C10-C11-F12 -117° | 6.7
3: C1-C2-O3-C4 -75°; C2-O3-C4-C5 -69°; C4-C5-N6-H20 -157°; C9-C10-C11-F12 -121° | 9.2
4: C1-C2-O3-C4 -113°; C2-O3-C4-C5 -66°; C4-C5-N6-H20 -31°; C9-C10-C11-F12 -3° | 10.8